# Bond strengths, computed (gas phase, 298.15 K, ±2 kJ/mol)

## C=CC=Cc1cccs1

bond	radicals formed	bond dissociation enthalpy (kJ/mol)
C-C	[CH]=CC=C + [c]1cccs1	520
C-H	C=CC=Cc1cc[c]s1 + [H] (hydrogen atom)	492
C-C	[CH]=C (vinyl radical) + [CH]=Cc1cccs1	492
C-H	C=CC=Cc1[c]ccs1 + [H] (hydrogen atom)	484
C-H	C=CC=Cc1c[c]cs1 + [H] (hydrogen atom)	483
C-H	[CH]=CC=Cc1cccs1 + [H] (hydrogen atom)	468
C-H	C=CC=[C]c1cccs1 + [H] (hydrogen atom)	435
C-H	C=C[C]=Cc1cccs1 + [H] (hydrogen atom)	434
C-H	C=[C]C=Cc1cccs1 + [H] (hydrogen atom)	401

## C=CCOC=CB(O)O

bond	radicals formed	bond dissociation enthalpy (kJ/mol)
B-O	C=CCOC=C[B]O + [OH] (hydroxyl radical)	618
C-B	[CH]=COCC=C + O[B]O	507
O-H	C=CCOC=CB([O])O + [H] (hydrogen atom)	487
C-H	[CH]=CCOC=CB(O)O + [H] (hydrogen atom)	468
C-H	C=[C]COC=CB(O)O + [H] (hydrogen atom)	462
C-H	C=CCOC=[C]B(O)O + [H] (hydrogen atom)	455
C-H	C=CCO[C]=CB(O)O + [H] (hydrogen atom)	452
C-O	C=CC[O] + [CH]=CB(O)O	429
C-C	[CH]=C (vinyl radical) + [CH2]OC=CB(O)O	413
C-H	C=C[CH]OC=CB(O)O + [H] (hydrogen atom)	352
C-O	[CH2]C=C (allyl radical) + [O]C=CB(O)O	203